# Heats of reaction, calculated (gas phase, 298.15 K, ±0.9 kcal/mol)

| reaction | type | reaction enthalpy (kcal/mol) |
| --- | --- | --- |
| N#CC(NC(=O)c1ccccc1)c1ccccc1 + water, O ⇌ N#CC(N)c1ccccc1 + benzoic acid, O=C(O)c1ccccc1 | hydrolysis of the C(=O)-N bond | 4.8 |
| N#CC(O)NC(=O)c1ccccc1 + nitric acid, O[N+](=O)[O-] ⇌ N#CC(O)NC(=O)c1cccc([N+](=O)[O-])c1 + water, O | nitration of the aromatic ring with nitric acid | -28.5 |